Relaxed molecules: calculated positions (Å); atoms in no particular order

Positions:
C1 0.518 -0.379 0.811
C2 1.661 0.542 0.239
S3 -1.772 0.902 1.759
H4 3.144 -0.979 0.735
C5 -0.908 -0.012 0.583
C6 1.187 1.282 -0.978
C7 -3.178 0.972 0.784
H8 2.076 1.259 0.949
H9 -3.757 0.234 -1.157
C10 -2.995 0.316 -0.399
H11 -1.351 -0.794 -1.379
H12 0.587 2.185 -0.773
C13 1.146 -1.542 0.013
H14 1.165 -2.513 0.501
H15 0.690 -1.638 -0.969
C16 -1.693 -0.246 -0.515
O17 1.396 0.929 -2.115
H18 2.982 -0.746 -1.025
H19 -4.060 1.479 1.136
H20 0.703 -0.517 1.876
C21 2.459 -0.734 -0.073

Bonds of each atom but hydrogen, with their lengths:
C1: C2 1.575, C5 1.490, C13 1.544, H20 1.090
C2: C1 1.575, C6 1.501, H8 1.091, C21 1.537
S3: C5 1.722, C7 1.712
C5: C1 1.490, S3 1.722, C16 1.370
C6: C2 1.501, H12 1.103, O17 1.209
C7: S3 1.712, C10 1.365, H19 1.077
C10: C7 1.365, H9 1.078, C16 1.423
C13: C1 1.544, H14 1.087, H15 1.087, C21 1.544
C16: C5 1.370, C10 1.423, H11 1.079
O17: C6 1.209
C21: C2 1.537, H4 1.087, C13 1.544, H18 1.086

Double bond: C6=O17
Aromatic bonds: S3:C5, S3:C7, C5:C16, C7:C10, C10:C16

SMILES: O=C[C@@H]1CC[C@@H]1c1cccs1

Atoms in the order of the SMILES: O17, C6, C2, C21, C13, C1, C5, C16, C10, C7, S3

Positions:
H1 -0.317 -1.662 2.629
H2 -0.303 1.650 0.568
H3 -1.292 -0.277 2.099
S4 1.062 -0.045 1.623
N5 -0.836 0.037 -1.503
O6 1.272 -1.383 -2.201
H7 1.416 1.730 0.111
O8 -1.889 0.643 -0.835
C9 0.570 1.071 0.285
H10 -0.739 -1.494 0.919
H11 -2.643 0.393 -1.376
N12 1.432 -0.321 -1.633
O13 2.474 0.314 -1.571
C14 -0.483 -0.950 1.825
C15 0.277 0.294 -0.944

Bonds of each atom but hydrogen, with their lengths:
S4: C9 1.810, C14 1.802
N5: O8 1.386, C15 1.272
O6: N12 1.215
O8: N5 1.386, H11 0.961
C9: H2 1.085, S4 1.810, H7 1.086, C15 1.483
N12: O6 1.215, O13 1.222, C15 1.479
O13: N12 1.222
C14: H1 1.087, H3 1.087, S4 1.802, H10 1.087
C15: N5 1.272, C9 1.483, N12 1.479

Double bonds: N5=C15, O6=N12

C15=N5 E: N12 and O8 on opposite sides

SMILES: CSC/C(=N\O)[N+](=O)[O-]

Atoms in the order of the SMILES: C14, S4, C9, C15, N5, O8, N12, O6, O13

Positions:
H1 -1.372 1.532 -0.114
C2 -0.373 -2.354 1.905
H3 1.348 -0.726 0.590
H4 0.557 -2.103 2.411
S5 -0.970 -0.874 1.087
H6 -1.424 -0.466 -1.938
C7 0.444 -0.687 -0.017
H8 0.337 1.518 1.796
H9 1.310 0.755 -1.330
O10 1.020 2.030 1.335
H11 -1.130 -2.640 2.630
C12 -0.337 -0.471 -2.018
C13 0.275 -1.644 -1.222
H14 1.246 -1.945 -1.609
H15 -0.340 -2.532 -1.081
H16 -0.228 -3.150 1.180
H17 -0.703 2.310 -1.537
C18 0.298 0.503 -1.004
C19 -0.436 1.774 -0.621
O20 -0.911 0.199 2.126
H21 -0.055 -0.365 -3.062
H22 1.229 3.102 -0.348
C23 0.411 2.695 0.248
H24 -0.197 3.537 0.592

Bonds of each atom but hydrogen, with their lengths:
C2: H4 1.088, S5 1.793, H11 1.086, H16 1.086
S5: C2 1.793, C7 1.804, O20 1.495
C7: H3 1.090, S5 1.804, C13 1.548, C18 1.553
O10: H8 0.970, C23 1.412
C12: H6 1.090, C13 1.544, C18 1.543, H21 1.087
C13: C7 1.548, C12 1.544, H14 1.088, H15 1.089
C18: C7 1.553, H9 1.093, C12 1.543, C19 1.517
C19: H1 1.092, H17 1.094, C18 1.517, C23 1.523
O20: S5 1.495
C23: O10 1.412, C19 1.523, H22 1.091, H24 1.094

Double bond: S5=O20

SMILES: C[S@@](=O)[C@H]1CC[C@H]1CCO

Atoms in the order of the SMILES: C2, S5, O20, C7, C13, C12, C18, C19, C23, O10

Positions:
H1 -1.442 -1.713 -1.313
H2 -1.561 2.789 -0.090
F3 1.178 -0.831 1.460
H4 -0.640 2.440 1.364
C5 -0.150 1.190 -0.296
H6 0.607 -2.851 -1.038
O7 0.872 1.061 -0.929
C8 0.439 -1.930 -0.497
H9 -2.090 0.329 -0.328
F10 2.262 -2.605 0.783
H11 2.300 -0.861 -0.177
C12 -0.572 2.516 0.279
H13 0.149 3.281 0.008
H14 -1.142 -0.067 1.078
C15 -0.711 -1.274 -0.646
C16 1.593 -1.501 0.346
C17 -1.091 0.028 -0.008

Bonds of each atom but hydrogen, with their lengths:
F3: C16 1.365
C5: O7 1.209, C12 1.506, C17 1.523
O7: C5 1.209
C8: H6 1.081, C15 1.332, C16 1.492
F10: C16 1.363
C12: H2 1.090, H4 1.090, C5 1.506, H13 1.086
C15: H1 1.083, C8 1.332, C17 1.499
C16: F3 1.365, C8 1.492, F10 1.363, H11 1.088
C17: C5 1.523, H9 1.091, H14 1.091, C15 1.499

Double bonds: C5=O7, C8=C15

C15=C8 Z: C17 and C16 on the same side

SMILES: CC(=O)C/C=C\C(F)F

Atoms in the order of the SMILES: C12, C5, O7, C17, C15, C8, C16, F10, F3

Positions:
H1 -3.341 -0.694 -0.744
H2 -2.536 0.220 -2.051
C3 -1.090 -1.874 0.196
H4 -1.890 -1.931 0.921
C5 -0.176 -0.939 -1.829
H6 0.090 3.564 0.161
H7 -1.295 3.300 1.247
H8 0.167 -3.312 1.207
N9 2.275 -3.352 -0.398
H10 1.722 1.521 -0.208
O11 -2.873 1.130 0.959
C12 -1.216 -1.023 -0.904
H13 1.930 1.828 2.872
C14 -2.275 1.014 -0.086
C15 0.973 -1.703 -1.673
O16 3.157 -3.241 -1.236
C17 1.621 2.192 1.905
O18 -1.012 2.235 -1.679
H19 1.986 3.176 1.650
C20 1.063 -2.542 -0.574
H21 1.787 -1.656 -2.378
O22 2.327 -4.088 0.577
C23 0.051 -2.644 0.368
C24 1.466 1.195 0.790
H25 -0.264 -0.265 -2.669
C26 -1.244 2.076 -0.501
C27 -0.556 2.812 0.613
H28 -0.332 1.181 2.073
H29 1.674 0.158 0.999
C30 -2.443 -0.152 -1.032
C31 0.251 1.817 1.422

Bonds of each atom but hydrogen, with their lengths:
C3: H4 1.081, C12 1.396, C23 1.387
C5: C12 1.394, C15 1.389, H25 1.081
N9: O16 1.222, C20 1.468, O22 1.223
O11: C14 1.210
C12: C3 1.396, C5 1.394, C30 1.510
C14: O11 1.210, C26 1.537, C30 1.511
C15: C5 1.389, C20 1.386, H21 1.078
O16: N9 1.222
C17: H13 1.078, H19 1.080, C24 1.504, C31 1.500
O18: C26 1.211
C20: N9 1.468, C15 1.386, C23 1.386
O22: N9 1.223
C23: C3 1.387, H8 1.079, C20 1.386
C24: H10 1.081, C17 1.504, H29 1.078, C31 1.504
C26: C14 1.537, O18 1.211, C27 1.502
C27: H6 1.090, H7 1.089, C26 1.502, C31 1.515
C30: H1 1.088, H2 1.089, C12 1.510, C14 1.511
C31: C17 1.500, C24 1.504, C27 1.515, H28 1.081

Double bonds: N9=O22, O11=C14, O18=C26
Aromatic bonds: C3:C12, C3:C23, C5:C12, C5:C15, C15:C20, C20:C23

SMILES: O=C(Cc1ccc([N+](=O)[O-])cc1)C(=O)CC1CC1

Atoms in the order of the SMILES: O11, C14, C30, C12, C3, C23, C20, N9, O22, O16, C15, C5, C26, O18, C27, C31, C24, C17

Positions:
O1 1.071 0.637 -1.717
H2 2.540 1.974 -2.023
C3 -2.191 -2.424 -0.054
O4 0.038 -0.830 1.911
H5 -2.784 -3.040 0.575
C6 0.471 -0.205 -0.826
C7 -1.052 1.276 2.259
H8 -1.174 0.930 3.278
H9 2.011 1.863 -0.331
O10 1.386 -1.070 -0.293
C11 -1.503 -1.729 -0.757
C12 2.238 1.295 -1.233
H13 -0.491 2.207 2.240
H14 -0.204 -1.457 -2.386
H15 1.022 -1.397 0.549
O16 -0.128 0.655 0.206
C17 -0.668 -0.875 -1.591
H18 -2.022 1.463 1.804
C19 -0.325 0.235 1.465
H20 3.030 0.581 -1.028
H21 -1.267 -0.090 -2.049

Bonds of each atom but hydrogen, with their lengths:
O1: C6 1.365, C12 1.424
C3: H5 1.061, C11 1.204
O4: C19 1.210
C6: O1 1.365, O10 1.367, O16 1.471, C17 1.527
C7: H8 1.083, H13 1.087, H18 1.088, C19 1.498
O10: C6 1.367, H15 0.974
C11: C3 1.204, C17 1.457
C12: O1 1.424, H2 1.085, H9 1.090, H20 1.086
O16: C6 1.471, C19 1.342
C17: C6 1.527, C11 1.457, H14 1.089, H21 1.088
C19: O4 1.210, C7 1.498, O16 1.342

Double bond: O4=C19
Triple bond: C3#C11

SMILES: C#CC[C@@](O)(OC)OC(C)=O

Atoms in the order of the SMILES: C3, C11, C17, C6, O10, O1, C12, O16, C19, C7, O4